Tautomers (computed, gas phase, 298.15 K, from a machine-learned potential, ±0.016 eV)

tautomer A,tautomer B,ΔH (A to B) (eV),ΔG (A to B) (eV)
C#CCOC(=O)CO,C#CCOC(O)C=O,0.726,0.737
C#CCOC(=O)CO,C#CCOC(O)=CO,1.182,1.187